# Bond dissociation enthalpies (calculated, isolated molecules, 298.15 K, from a machine-learned potential, ±0.4 kcal/mol)

## O=C(O)CC=CCS

bond: radicals formed | bond dissociation enthalpy (kcal/mol)
- C-S: [CH2]C=CCC(=O)O + [SH] (sulfanyl radical) | 60.8
- C-C: O=[C]O + [CH2]C=CCS | 77.5
- C-H: O=C(O)[CH]C=CCS + [H] (hydrogen atom) | 82.0
- C-H: O=C(O)CC=C[CH]S + [H] (hydrogen atom) | 82.6
- S-H: O=C(O)CC=CC[S] + [H] (hydrogen atom) | 87.7
- C-C: [CH]=CCC(=O)O + [CH2]S | 95.6
- C-C: [CH2]C(=O)O + [CH]=CCS | 97.4
- C-H: O=C(O)CC=[C]CS + [H] (hydrogen atom) | 108.4
- C-O: O=[C]CC=CCS + [OH] (hydroxyl radical) | 109.2
- O-H: [O]C(=O)CC=CCS + [H] (hydrogen atom) | 109.7
- C-H: O=C(O)C[C]=CCS + [H] (hydrogen atom) | 110.1

## O=CC=CCS

- C-S: [CH2]C=CC=O + [SH] (sulfanyl radical) | 57.7
- C-H: O=CC=C[CH]S + [H] (hydrogen atom) | 79.3
- S-H: O=CC=CC[S] + [H] (hydrogen atom) | 87.9
- C-H: O=[C]C=CCS + [H] (hydrogen atom) | 90.5
- C-C: [CH]=CC=O + [CH2]S | 96.4
- C-C: [CH]=O (formyl radical) + [CH]=CCS | 97.8
- C-H: O=CC=[C]CS + [H] (hydrogen atom) | 108.6
- C-H: O=C[C]=CCS + [H] (hydrogen atom) | 110.6

## OC=CCS

- C-S: [CH2]C=CO + [SH] (sulfanyl radical) | 59.8
- C-H: OC=C[CH]S + [H] (hydrogen atom) | 82.0
- O-H: [O]C=CCS + [H] (hydrogen atom) | 82.6
- S-H: OC=CC[S] + [H] (hydrogen atom) | 87.4
- C-C: [CH]=CO + [CH2]S | 97.0
- C-H: O[C]=CCS + [H] (hydrogen atom) | 110.3
- C-O: [OH] (hydroxyl radical) + [CH]=CCS | 110.4
- C-H: OC=[C]CS + [H] (hydrogen atom) | 110.6

## SC=CCS

- C-S: [CH2]C=CS + [SH] (sulfanyl radical) | 57.6
- S-H: [S]C=CCS + [H] (hydrogen atom) | 79.3
- C-H: S[CH]C=CS + [H] (hydrogen atom) | 80.7
- C-S: [SH] (sulfanyl radical) + [CH]=CCS | 86.8
- S-H: [S]CC=CS + [H] (hydrogen atom) | 87.2
- C-C: [CH]=CS + [CH2]S | 95.0
- C-H: S[C]=CCS + [H] (hydrogen atom) | 104.8
- C-H: SC=[C]CS + [H] (hydrogen atom) | 108.2

## SCC=CC1CO1

- C-S: [SH] (sulfanyl radical) + [CH2]C=CC1CO1 | 59.0
- C-H: S[CH]C=CC1CO1 + [H] (hydrogen atom) | 81.8
- S-H: [S]CC=CC1CO1 + [H] (hydrogen atom) | 87.6
- C-H: SCC=C[C]1CO1 + [H] (hydrogen atom) | 92.4
- C-C: [CH2]S + [CH]=CC1CO1 | 95.7
- C-H: SCC=CC1[CH]O1 + [H] (hydrogen atom) | 103.9
- C-C: [CH]=CCS + [CH]1CO1 | 107.7
- C-H: SCC=[C]C1CO1 + [H] (hydrogen atom) | 109.2
- C-H: SC[C]=CC1CO1 + [H] (hydrogen atom) | 109.9

## SCC=Cc1ccc(Cl)cc1

- C-S: [SH] (sulfanyl radical) + [CH2]C=Cc1ccc(Cl)cc1 | 56.0
- C-H: S[CH]C=Cc1ccc(Cl)cc1 + [H] (hydrogen atom) | 78.4
- S-H: [S]CC=Cc1ccc(Cl)cc1 + [H] (hydrogen atom) | 87.7
- C-C: [CH2]S + [CH]=Cc1ccc(Cl)cc1 | 95.3
- C-Cl: SCC=Cc1cc[c]cc1 + [Cl] (chlorine atom) | 97.2
- C-H: SCC=[C]c1ccc(Cl)cc1 + [H] (hydrogen atom) | 104.3
- C-H: SC[C]=Cc1ccc(Cl)cc1 + [H] (hydrogen atom) | 107.9
- C-H: SCC=Cc1[c]cc(Cl)cc1 + [H] (hydrogen atom) | 112.3
- C-H: SCC=Cc1c[c]c(Cl)cc1 + [H] (hydrogen atom) | 114.4
- C-C: [CH]=CCS + Clc1cc[c]cc1 | 117.7

## C#CC=CC[SiH3]

- C-Si: C#CC=C[CH2] + [SiH3] | 69.3
- C-H: C#CC=C[CH][SiH3] + [H] (hydrogen atom) | 82.5
- Si-H: C#CC=CC[SiH2] + [H] (hydrogen atom) | 92.0
- C-C: [CH]=CC#C + [CH2][SiH3] | 102.7
- C-H: C#C[C]=CC[SiH3] + [H] (hydrogen atom) | 103.0
- C-H: C#CC=[C]C[SiH3] + [H] (hydrogen atom) | 109.8
- C-H: [C]#CC=CC[SiH3] + [H] (hydrogen atom) | 128.9
- C-C: [C]#C + [CH]=CC[SiH3] | 139.8

## C#CCC=CC[SiH3]

- C-Si: C#CCC=C[CH2] + [SiH3] | 72.5
- C-H: C#C[CH]C=CC[SiH3] + [H] (hydrogen atom) | 78.0
- C-H: C#CCC=C[CH][SiH3] + [H] (hydrogen atom) | 86.1
- C-C: C#C[CH2] + [CH]=CC[SiH3] | 89.9
- Si-H: C#CCC=CC[SiH2] + [H] (hydrogen atom) | 92.2
- C-C: [CH]=CCC#C + [CH2][SiH3] | 100.0
- C-H: C#CCC=[C]C[SiH3] + [H] (hydrogen atom) | 107.9
- C-C: [C]#C + [CH2]C=CC[SiH3] | 109.4
- C-H: C#CC[C]=CC[SiH3] + [H] (hydrogen atom) | 109.9
- C-H: [C]#CCC=CC[SiH3] + [H] (hydrogen atom) | 133.3